**Calculated isomers (gas phase, 298.15 K)**

C2H4N4O2S (±1.7 kJ/mol)

| isomer | relative enthalpy (kJ/mol) |
| --- | --- |
| NS(=O)(=O)c1ncn[nH]1 | 0.0 |
| NS(=O)(=O)c1nc[nH]n1 | 4.2 |
| NS(=O)(=O)c1c[nH]nn1 | 63.7 |
| NS(=O)(=O)c1cnn[nH]1 | 68.9 |
| CS(=O)(=O)c1nnn[nH]1 | 129.5 |
| CS(=O)(=O)c1nn[nH]n1 | 131.9 |

C19H35N (±1.3 kJ/mol)

| isomer | relative enthalpy (kJ/mol) |
| --- | --- |
| C1CNC[C@@H](CCC[C@@H]2CCC[C@@H]3CCCC[C@H]3C2)C1 | 0.0 |
| C1CNC[C@@H](CCC[C@@H]2CCC[C@H]3CCCC[C@H]3C2)C1 | 11.8 |
| C1CNC[C@@H](CCC[C@@H]2CCC[C@@H]3CCCC[C@@H]3C2)C1 | 19.3 |
| C1CNC[C@@H](CCC[C@@H]2CCC[C@H]3CCCC[C@@H]3C2)C1 | 23.2 |

C8H13NO (±0.8 kJ/mol)

| isomer | relative enthalpy (kJ/mol) |
| --- | --- |
| CC(=O)[C@@H]1N[C@H]1C1CCC1 | 0.0 |
| CC(=O)[C@@H]1N[C@@H]1C1CCC1 | 8.6 |

C11H16O (±2 kJ/mol)

| isomer | relative enthalpy (kJ/mol) |
| --- | --- |
| CC(C)(C)[C@@H](O)c1ccccc1 | 0.0 |
| CCO[C@@H](C)c1ccc(C)cc1 | 30.4 |
| CCOc1ccccc1C(C)C | 34.2 |
| CCOCCc1cccc(C)c1 | 43.4 |

C11H19NO (±1 kJ/mol)

| isomer | relative enthalpy (kJ/mol) |
| --- | --- |
| C=C(C)[C@H]1CC[C@H](NC(C)=O)CC1 | 0.0 |
| C=C(C)[C@H]1CC[C@@H](NC(C)=O)CC1 | 3.9 |

C5H8F2O3 (±1.9 kJ/mol)

| isomer | relative enthalpy (kJ/mol) |
| --- | --- |
| O=C(O)[C@@H](CO)CC(F)F | 0.0 |
| CC(=O)C(O)(O)CC(F)F | 28.5 |
| CC(=O)O[C@@H](CO)C(F)F | 39.4 |
| O=C(CCO)OCC(F)F | 46.6 |
| COCOC(=O)CC(F)F | 75.8 |
| O=C(CC(F)F)[C@@H](O)CO | 79.3 |
| O=C(CCO)[C@@H](O)C(F)F | 81.7 |
| COC(=O)COCC(F)F | 101.7 |
| CO[C@@H](O)C(=O)CC(F)F | 102.1 |
| COCC(=O)OCC(F)F | 106.9 |
| CO[C@@](O)(C=O)CC(F)F | 111.7 |
| CO[C@@](O)(CC=O)C(F)F | 112.6 |

C9H15NO (±0.9 kJ/mol)

| isomer | relative enthalpy (kJ/mol) |
| --- | --- |
| C#CCC/C(=N\O)C(C)(C)C | 0.0 |
| C#CCC/C(=N/O)C(C)(C)C | 15.2 |

C8H13NO2 (±0.9 kJ/mol)

| isomer | relative enthalpy (kJ/mol) |
| --- | --- |
| CC(=O)O/C=C\[C@@H]1C[C@H]1CN | 0.0 |
| CC(=O)O/C=C\[C@@H]1C[C@@H]1CN | 2.5 |
| CC(=O)O/C=C/[C@@H]1C[C@@H]1CN | 5.1 |
| CC(=O)O/C=C/[C@@H]1C[C@H]1CN | 5.9 |